Bonds broken and formed, computed (gas phase, 298.15 K, bond dissociation enthalpies in kJ/mol, from a machine-learned potential, ±3 kJ/mol)

C=CCC(=O)Nc1cccc(CN)c1 + methane, C -> 1-butene, C=CCC + NCc1cccc(NC=O)c1: ΔH 37.8 kJ/mol
  broken: C-C in C=CCC(=O)Nc1cccc(CN)c1 305.9, C-H in methane, C 438.0
  formed: C-C in 1-butene, C=CCC 313.6, C-H in NCc1cccc(NC=O)c1 392.5

CN(C)c1cccc(NC(=O)CC(C)(C)C)c1 + chloromethane, CCl -> methane, C + CN(C)c1ccc(Cl)c(NC(=O)CC(C)(C)C)c1: ΔH -27.3 kJ/mol
  broken: H-C in CN(C)c1cccc(NC(=O)CC(C)(C)C)c1 477.5, C-Cl in chloromethane, CCl 349.7
  formed: H-C in methane, C 438.0, C-Cl in CN(C)c1ccc(Cl)c(NC(=O)CC(C)(C)C)c1 416.5